# Geometry of C=C(C)Cc1cccc(CC)c1, C12H16 (computed, gas phase, Å, at the energy minimum)

Rotational constants (GHz): 1.324, 0.618, 0.490

28
C12H16
C -1.2276 1.9541 -2.5309
C -0.9981 0.6586 -2.3079
C -2.1049 -0.3281 -2.0883
C 0.4022 0.1042 -2.2570
C 0.7448 -0.4664 -0.9001
C 1.0524 -1.8143 -0.7389
C 1.3528 -2.3215 0.5219
C 1.3458 -1.4847 1.6301
C 1.0399 -0.1300 1.4921
C 0.9733 0.7713 2.6945
C -0.4398 0.8383 3.2721
C 0.7410 0.3602 0.2233
H -0.4137 2.6477 -2.6933
H -2.2342 2.3484 -2.5621
H -2.0874 -1.0981 -2.8625
H -1.9840 -0.8364 -1.1307
H -3.0781 0.1575 -2.1059
H 1.1105 0.8928 -2.5159
H 0.5054 -0.6857 -3.0052
H 1.0599 -2.4678 -1.6017
H 1.5944 -3.3690 0.6377
H 1.5831 -1.8809 2.6094
H 1.6644 0.4107 3.4577
H 1.3005 1.7740 2.4153
H -1.1395 1.2162 2.5272
H -0.4790 1.4923 4.1424
H -0.7777 -0.1529 3.5729
H 0.4935 1.4096 0.1037